Computed dissociation curves (gas phase, molecules kept rigid in the shapes that they have in contact, zero with the same shapes far apart, ±0.1 kcal/mol)

C#CCOC=C and F (hydrogen fluoride), O···H

distance (Å)  interaction energy (kcal/mol)
1.31          -0.1
1.51          -6.5
1.71          -7.8
1.91          -7.1
2.11          -6.0
2.41          -4.3
2.71          -3.0
3.21          -1.7
3.71          -1.0
4.71          -0.4
5.71          -0.2
7.71          -0.1

C=COCCF and CN(C)C (trimethylamine), C···N

distance (Å)  interaction energy (kcal/mol)
3.03          -1.8
3.23          -4.0
3.43          -4.5
3.63          -4.2
3.83          -3.7
4.13          -2.8
4.43          -2.0
4.93          -1.2
5.43          -0.7
6.43          -0.3
7.43          -0.1
9.43          0.0

C[N+](C)(C)C (tetramethylammonium) and COC=O (methyl formate), C···O

distance (Å)  interaction energy (kcal/mol)
2.86          -10.2
3.06          -12.6
3.26          -13.2
3.46          -12.8
3.66          -12.0
3.96          -10.5
4.26          -9.1
4.76          -7.0
5.26          -5.6
6.26          -3.7
7.26          -2.6
9.26          -1.5

N#CC1=CCC1 and Cc1ccccc1 (toluene), C···C

distance (Å)  interaction energy (kcal/mol)
2.96          -2.6
3.16          -5.0
3.36          -5.5
3.56          -5.2
3.76          -4.6
4.06          -3.5
4.36          -2.6
4.86          -1.6
5.36          -1.0
6.36          -0.4
7.36          -0.2
9.36          -0.1

O[C@@H]([SiH3])Cl and CO (methanol), H···O

distance (Å)  interaction energy (kcal/mol)
1.43          -3.5
1.63          -8.8
1.83          -10.0
2.03          -9.4
2.23          -8.2
2.53          -6.2
2.83          -4.6
3.33          -2.8
3.83          -1.7
4.83          -0.7
5.83          -0.4
7.83          -0.1

C[C@@H](N)C(=O)O and CC(C)=O (acetone), H···O

distance (Å)  interaction energy (kcal/mol)
1.35          -2.8
1.55          -9.0
1.75          -10.3
1.95          -9.6
2.15          -8.3
2.45          -6.2
2.75          -4.6
3.25          -2.8
3.75          -1.8
4.75          -0.8
5.75          -0.4
7.75          -0.2